## Computed geometry (gas phase, Å, at the energy minimum)

### CS[C@@H](OC(=O)O)[C@H](S)/C=C/[C@@]1(N)CC[C@@H]1S(N)(=O)=O, C10H18N2O5S3

38
CS[C@@H](OC(=O)O)[C@H](S)/C=C/[C@@]1(N)CC[C@@H]1S(N)(=O)=O
C -3.3855 2.1014 -3.1038
S -2.4221 3.2687 -2.1241
C -1.3988 2.0815 -1.2635
O -0.3812 1.5724 -2.1414
C -0.1621 0.2505 -2.0493
O -0.9319 -0.5560 -1.5819
O 1.0249 -0.0175 -2.5561
C -0.7362 2.6696 -0.0030
S 0.0279 4.3062 -0.2278
C 0.3555 1.7328 0.4285
C 0.1813 0.7411 1.2998
C 1.1871 -0.3496 1.5334
N 2.4698 0.0074 0.9851
C 1.0974 -0.9537 2.9665
C 0.2057 -2.0947 2.4370
C 0.5395 -1.6838 0.9847
S 1.6493 -2.7789 0.1538
N 0.8662 -4.2035 0.0195
O 1.8285 -2.3217 -1.1908
O 2.7728 -3.0113 1.0056
H -3.9747 1.4473 -2.4659
H -2.7273 1.5148 -3.7397
H -4.0506 2.6915 -3.7290
H -2.0206 1.2416 -0.9564
H 1.2590 -0.9239 -2.2835
H -1.5071 2.7439 0.7629
H -1.1086 4.9848 -0.4260
H 1.2907 1.8039 -0.1147
H -0.7700 0.6278 1.8130
H 2.7856 0.8841 1.3798
H 3.1604 -0.7020 1.1937
H 2.0707 -1.3212 3.2836
H 0.6780 -0.3099 3.7368
H 0.5032 -3.0983 2.7336
H -0.8529 -1.9631 2.6493
H -0.2903 -1.5375 0.2959
H 0.0714 -4.1734 -0.6019
H 0.6952 -4.6713 0.8962

Rotational constants (GHz): 0.488, 0.162, 0.141

### CS[C@@H](OC(=O)O)[C@H](S)/C=C/[C@@]1(N)CC[C@H]1S(N)(=O)=O, C10H18N2O5S3

38
CS[C@@H](OC(=O)O)[C@H](S)/C=C/[C@@]1(N)CC[C@H]1S(N)(=O)=O
C 3.1618 0.9030 -0.2811
S 3.3605 -0.1274 -1.7462
C 1.9469 -1.2616 -1.6572
O 1.6327 -1.6225 -0.3103
C 2.0082 -2.8789 0.0844
O 2.7551 -3.5835 -0.5216
O 1.4303 -3.1864 1.2316
C 0.6286 -0.7742 -2.2757
S 0.8285 -0.4068 -4.0411
C -0.0094 0.3378 -1.5092
C -1.0915 0.1465 -0.7546
C -1.7528 1.1948 0.0833
N -1.1481 2.4878 -0.1294
C -3.3102 1.0414 0.0378
C -3.2563 0.2040 1.3317
C -1.8604 0.7975 1.5924
S -0.6761 -0.2590 2.3748
N 0.7530 0.4127 1.9900
O -0.8472 -0.1466 3.7869
O -0.7594 -1.5520 1.7417
H 3.3066 0.3134 0.6210
H 2.2098 1.4254 -0.2515
H 3.9632 1.6360 -0.3439
H 2.2875 -2.1445 -2.1948
H 0.6972 -2.5703 1.4295
H -0.0390 -1.6395 -2.2625
H 1.7818 0.5194 -3.8734
H 0.4657 1.3096 -1.5571
H -1.5386 -0.8406 -0.7132
H -1.2291 2.7523 -1.1041
H -1.6300 3.1937 0.4122
H -3.7304 0.5747 -0.8502
H -3.7840 2.0083 0.2021
H -4.0100 0.3864 2.0906
H -3.1918 -0.8625 1.1291
H -1.8955 1.6949 2.2100
H 1.3256 0.5763 2.8046
H 1.2165 -0.0594 1.2235

Rotational constants (GHz): 0.357, 0.214, 0.169